Calculated conformers of CCN1CN[C@@H]2C[C@@H](NC(=O)c3cccnc3C(=O)OC)[C@H]21 (isolated molecules, atoms numbered as in the SMILES, hydrogens last, ±0.4 kJ/mol)

{"conformer": "1", "shape": "C1-C2-N3-C4 -72°; C7-C8-N9-C10 176°; C8-N9-C10-O11 13°; N9-C10-C12-C13 -135°; N16-C17-C18-O19 112°; hydrogen bond N9-H···O19 2.03 Å", "relative_energy_kj_per_mol": 0.0}
{"conformer": "2", "shape": "C1-C2-N3-C4 -178°; C7-C8-N9-C10 -161°; C8-N9-C10-O11 1°; N9-C10-C12-C13 152°; N16-C17-C18-O19 -120°; hydrogen bond N9-H···O19 1.89 Å", "relative_energy_kj_per_mol": 4.3}
{"conformer": "3", "shape": "C1-C2-N3-C4 -69°; C7-C8-N9-C10 -82°; C8-N9-C10-O11 -2°; N9-C10-C12-C13 147°; N16-C17-C18-O19 -123°; hydrogen bond N9-H···O19 1.92 Å", "relative_energy_kj_per_mol": 8.8}
{"conformer": "4", "shape": "C1-C2-N3-C4 -177°; C7-C8-N9-C10 -97°; C8-N9-C10-O11 14°; N9-C10-C12-C13 -73°; N16-C17-C18-O19 144°", "relative_energy_kj_per_mol": 11.1}
{"conformer": "5", "shape": "C1-C2-N3-C4 -70°; C7-C8-N9-C10 -66°; C8-N9-C10-O11 -11°; N9-C10-C12-C13 97°; N16-C17-C18-O19 -178°", "relative_energy_kj_per_mol": 14.0}